Interaction energies (calculated, isolated molecules, molecules kept rigid in the shapes that they have in contact, zero with the same shapes far apart, machine-learned potential, ±0.1 kcal/mol)

N[C@@H]1N[C@@H]1CO and CC=O, N···C:

| distance (Å) | interaction energy (kcal/mol) |
| --- | --- |
| 2.65 | -3.5 |
| 2.85 | -5.6 |
| 3.05 | -6.1 |
| 3.25 | -5.8 |
| 3.45 | -5.2 |
| 3.75 | -4.1 |
| 4.05 | -3.1 |
| 4.55 | -1.9 |
| 5.05 | -1.2 |
| 6.05 | -0.5 |
| 7.05 | -0.2 |
| 9.05 | -0.1 |

NS(=O)(=O)CCl and c1ccncc1, H···N:

| distance (Å) | interaction energy (kcal/mol) |
| --- | --- |
| 1.50 | -4.5 |
| 1.70 | -10.1 |
| 1.90 | -11.3 |
| 2.10 | -10.6 |
| 2.30 | -9.2 |
| 2.60 | -7.1 |
| 2.90 | -5.2 |
| 3.40 | -3.2 |
| 3.90 | -2.0 |
| 4.90 | -0.9 |
| 5.90 | -0.5 |
| 7.90 | -0.2 |

c1ccccc1 and C=O, C···C:

| distance (Å) | interaction energy (kcal/mol) |
| --- | --- |
| 2.89 | -1.6 |
| 3.09 | -2.8 |
| 3.29 | -3.1 |
| 3.49 | -2.9 |
| 3.69 | -2.6 |
| 3.99 | -2.0 |
| 4.29 | -1.6 |
| 4.79 | -1.0 |
| 5.29 | -0.6 |
| 6.29 | -0.3 |
| 7.29 | -0.1 |
| 9.29 | -0.1 |

COCCN=O and CC(C)=O, O···C:

| distance (Å) | interaction energy (kcal/mol) |
| --- | --- |
| 2.69 | -2.1 |
| 2.89 | -4.6 |
| 3.09 | -5.1 |
| 3.29 | -4.8 |
| 3.49 | -4.2 |
| 3.79 | -3.2 |
| 4.09 | -2.4 |
| 4.59 | -1.4 |
| 5.09 | -0.9 |
| 6.09 | -0.4 |
| 7.09 | -0.2 |
| 9.09 | -0.1 |